# Calculated bond lengths and angles of C=CO[C@H](/C=C/OC(C)=O)[C@H]1CO1 (gas phase, atoms numbered as in the SMILES, hydrogens last)

| bond | length (Å) |
| --- | --- |
| C1=C2 | 1.332 |
| C2-O3 | 1.360 |
| O3-C4 | 1.421 |
| C4-C5 | 1.498 |
| C5=C6 | 1.326 |
| C6-O7 | 1.381 |
| O7-C8 | 1.363 |
| C8-C9 | 1.497 |
| C8=O10 | 1.199 |
| C4-C11 | 1.513 |
| C11-C12 | 1.458 |
| C12-O13 | 1.435 |
| O13-C11 | 1.423 |
| C1-H14 | 1.078 |
| C1-H15 | 1.078 |
| C2-H16 | 1.080 |
| C4-H17 | 1.096 |
| C5-H18 | 1.082 |
| C6-H19 | 1.078 |
| C9-H20 | 1.087 |
| C9-H21 | 1.088 |
| C9-H22 | 1.084 |
| C11-H23 | 1.084 |
| C12-H24 | 1.081 |
| C12-H25 | 1.081 |

| angle | value (degrees) |
| --- | --- |
| C1-C2-O3 | 128.1 |
| C2-O3-C4 | 117.6 |
| O3-C4-C5 | 113.5 |
| O3-C4-C11 | 104.8 |
| C5-C4-C11 | 112.8 |
| C4-C5-C6 | 122.9 |
| C5-C6-O7 | 119.0 |
| C6-O7-C8 | 117.0 |
| O7-C8-C9 | 110.0 |
| O7-C8-O10 | 123.8 |
| C9-C8-O10 | 126.3 |
| C4-C11-C12 | 122.2 |
| C4-C11-O13 | 116.0 |
| C12-C11-O13 | 59.7 |